Electron affinities of radicals (computed, gas phase, 298.15 K, ±0.5 kcal/mol)

radical	anion	electron affinity (kcal/mol)
CCCOC(=O)[N]CO	CCCOC(=O)[N-]CO	68.2
CCCOC(=O)NC[O]	CCCOC(=O)NC[O-]	56.7
CCCOC(=O)[N]CS	CCCOC(=O)[N-]CS	69.5
CCCOC(=O)NC[S]	CCCOC(=O)NC[S-]	57.7
CC[N]C(=O)OC	CC[N-]C(=O)OC	60.0
CC[N]C(=O)OCC	CC[N-]C(=O)OCC	60.1
CC[N]C(=O)OCC#N	CC[N-]C(=O)OCC#N	73.9
CCNC(=O)O[CH]C#N	CCNC(=O)O[CH-]C#N	35.0
CC[N]C(=O)OCCl	CC[N-]C(=O)OCCl	70.6